**Geometry, computed (isolated molecules, Å, at the energy minimum)**

26
C10H10N2O4
C -1.41 1.79 1.05
H 1.12 0.49 -1.60
O -4.73 1.54 -0.17
C 1.96 -0.12 -1.29
H -1.43 -1.88 -0.20
C -0.26 -0.31 0.70
O 1.42 -2.81 2.23
C 3.22 0.05 -2.00
N 0.66 -2.47 1.36
C -2.54 1.23 0.48
N -3.75 2.05 0.35
H 1.73 -0.65 1.43
C 1.61 -1.41 -0.59
H 0.91 -1.98 -1.20
C 1.00 -1.13 0.78
H 0.63 1.42 1.59
O 3.02 0.62 -0.70
H 3.29 0.76 -2.81
H -1.43 2.81 1.39
H -3.48 -0.48 -0.40
C -1.42 -0.85 0.14
C -2.57 -0.08 0.02
H 2.52 -2.00 -0.46
H 3.92 -0.78 -2.03
O -3.71 3.19 0.78
C -0.27 1.00 1.16

Structure: O=N[C@@H](C[C@@H]1CO1)c1ccc([N+](=O)[O-])cc1

26
C10H10N2O4
C 1.50 -0.55 2.26
H -0.08 2.52 -3.60
C 0.55 0.14 1.52
H 1.32 -3.56 0.69
H 2.03 -0.09 3.08
C -1.14 0.26 -0.34
C -0.12 -0.49 0.47
C 0.15 -1.82 0.18
C -1.53 2.09 -2.01
O -3.28 0.42 0.40
H -2.42 2.52 -1.56
H -0.38 -2.31 -0.63
C 1.75 -1.88 1.94
C -0.54 1.47 -1.07
N 2.76 -2.61 2.71
O 3.34 -2.01 3.60
C -1.12 2.59 -3.32
H 0.33 1.17 1.76
H -1.69 3.37 -3.80
H 0.32 1.13 -1.64
O -1.80 1.34 -3.20
N -2.16 0.81 0.62
H -0.20 2.20 -0.34
O 2.95 -3.78 2.42
C 1.10 -2.53 0.91
H -1.65 -0.40 -1.04

Structure: O=N[C@@H](C[C@H]1CO1)c1ccc([N+](=O)[O-])cc1

21
C8H9NO2S
C -1.30 0.29 -0.16
H 0.57 -1.73 0.41
C -3.28 0.96 -1.16
C -3.50 -0.38 -1.05
C 0.04 0.35 0.50
H 3.48 -1.25 -1.05
O 3.13 0.48 0.14
H 2.40 -0.62 1.79
C -2.02 1.35 -0.64
H 1.08 -0.77 -0.99
H 4.47 -1.13 0.49
C 0.99 -0.77 0.09
H -1.65 2.36 -0.63
H 0.49 1.33 0.33
N -0.21 0.21 1.98
S -2.17 -1.18 -0.33
C 3.57 -0.87 -0.04
H -4.36 -0.95 -1.36
H -4.00 1.64 -1.60
O -0.07 1.24 2.59
C 2.35 -0.58 0.71

Structure: O=N[C@@H](C[C@H]1CO1)c1cccs1

18
C5H6F3NO3
O -1.68 -1.13 -1.43
O 2.15 -0.85 -0.08
C -0.86 -0.40 0.53
C 1.83 -0.17 -1.02
C 0.72 0.84 -1.04
H -0.24 -1.28 0.44
H 0.09 0.64 -1.90
C -1.50 -0.38 1.90
C -0.07 0.88 0.26
H 1.17 1.82 -1.22
F -2.28 -1.45 2.08
H -0.76 1.72 0.25
N -1.97 -0.46 -0.47
O 2.45 -0.23 -2.21
F -2.25 0.71 2.10
H 3.15 -0.89 -2.12
F -0.56 -0.40 2.85
H 0.61 1.02 1.10

Structure: O=N[C@@H](CCC(=O)O)C(F)(F)F

26
C8H15NO2
H 1.21 -3.34 0.69
H -0.79 -0.82 -0.98
H -2.55 1.08 0.53
N -1.26 -1.18 1.04
H 2.75 0.04 -0.62
H -0.13 1.17 1.26
C 0.99 -1.13 0.20
C -0.42 0.96 0.23
C -1.82 3.06 0.23
H -2.05 1.41 -1.11
H 1.34 -0.91 1.21
H -2.27 2.98 2.12
C 2.07 -0.78 -0.85
H 3.38 -2.30 0.00
H 2.90 -2.72 -1.65
O -1.56 3.36 1.59
H 1.61 -0.60 -1.82
H -2.78 3.48 -0.08
C -1.78 1.58 -0.06
H -1.04 3.58 -0.33
C -0.40 -0.55 0.01
H 0.33 1.41 -0.42
C 2.59 -2.23 -0.74
O -2.05 -1.98 0.60
C 1.22 -2.62 -0.13
H 0.53 -2.96 -0.91

Structure: O=N[C@@H](CCCO)C1CCC1

26
C10H13NO2
H 3.67 2.00 -0.30
N -1.52 0.99 -1.98
H 4.38 -0.02 -1.54
C -0.84 0.91 -0.64
H -1.65 -2.40 1.77
H 2.68 -1.61 -2.38
H -3.52 -1.70 2.97
C 2.37 -0.73 -1.83
C -1.70 -1.44 2.31
C 1.58 1.54 -0.44
H -2.61 0.05 0.21
H 0.08 -0.64 1.47
O -3.05 -1.03 2.47
H -1.04 0.57 2.08
O -2.10 2.03 -2.16
C -1.55 -0.19 0.13
H -0.97 1.88 -0.15
C -0.97 -0.37 1.53
H -1.47 -1.13 -0.42
C 0.62 0.64 -0.89
C 1.02 -0.49 -1.59
H -1.23 -1.58 3.29
H 0.28 -1.19 -1.97
C 3.33 0.17 -1.36
C 2.93 1.30 -0.66
H 1.27 2.43 0.09

Structure: O=N[C@@H](CCCO)c1ccccc1